Computed conformers (gas phase, atoms numbered as in the SMILES, hydrogens last, ±0.4 kJ/mol):

N#Cc1ccc(CSCOC(F)(F)F)cc1

conformer: shape, energy above the lowest (kJ/mol)
1: C5-C6-C7-S8 -108°; C6-C7-S8-C9 58°; C7-S8-C9-O10 66°; S8-C9-O10-C11 -175°; C9-O10-C11-F12 -177°, 0.00
2: C5-C6-C7-S8 -110°; C6-C7-S8-C9 58°; C7-S8-C9-O10 69°; S8-C9-O10-C11 -172°; C9-O10-C11-F12 -176°, 0.10
3: C5-C6-C7-S8 -65°; C6-C7-S8-C9 -66°; C7-S8-C9-O10 79°; S8-C9-O10-C11 -168°; C9-O10-C11-F12 -59°, 6.56
4: C5-C6-C7-S8 -85°; C6-C7-S8-C9 175°; C7-S8-C9-O10 -69°; S8-C9-O10-C11 171°; C9-O10-C11-F12 -63°, 7.79

NC(=O)CSCB(O)O

1: H10-N1-C2-O3 -11°; N1-C2-C4-S5 -82°; C2-C4-S5-C6 -63°; C4-S5-C6-B7 98°; S5-C6-B7-O8 92°; hydrogen bond O9-H···O3 1.89 Å, 0.00
2: H10-N1-C2-O3 -11°; N1-C2-C4-S5 -84°; C2-C4-S5-C6 -64°; C4-S5-C6-B7 99°; S5-C6-B7-O8 -87°; hydrogen bond O8-H···O3 1.88 Å, 0.02
3: H10-N1-C2-O3 -14°; N1-C2-C4-S5 -89°; C2-C4-S5-C6 -55°; C4-S5-C6-B7 82°; S5-C6-B7-O8 -164°, 14.08
4: H10-N1-C2-O3 173°; N1-C2-C4-S5 40°; C2-C4-S5-C6 -168°; C4-S5-C6-B7 163°; S5-C6-B7-O8 -29°, 15.49

NC(=O)CSCC(F)(F)F

1: H11-N1-C2-O3 -167°; N1-C2-C4-S5 -93°; C2-C4-S5-C6 -67°; C4-S5-C6-C7 -88°; S5-C6-C7-F8 -61°, 0.00
2: H11-N1-C2-O3 168°; N1-C2-C4-S5 18°; C2-C4-S5-C6 91°; C4-S5-C6-C7 -71°; S5-C6-C7-F8 -54°, 1.31
3: H11-N1-C2-O3 -15°; N1-C2-C4-S5 -77°; C2-C4-S5-C6 -57°; C4-S5-C6-C7 112°; S5-C6-C7-F8 58°, 3.44
4: H11-N1-C2-O3 -6°; N1-C2-C4-S5 -160°; C2-C4-S5-C6 49°; C4-S5-C6-C7 70°; S5-C6-C7-F8 -63°, 5.39
5: H11-N1-C2-O3 11°; N1-C2-C4-S5 83°; C2-C4-S5-C6 62°; C4-S5-C6-C7 173°; S5-C6-C7-F8 -62°, 8.33

NC(=O)CSCC(F)F

1: H10-N1-C2-O3 180°; N1-C2-C4-S5 -98°; C2-C4-S5-C6 61°; C4-S5-C6-C7 73°; S5-C6-C7-F8 173°, 0.00
2: H10-N1-C2-O3 -161°; N1-C2-C4-S5 -77°; C2-C4-S5-C6 -65°; C4-S5-C6-C7 -87°; S5-C6-C7-F8 67°, 0.15
3: H10-N1-C2-O3 -10°; N1-C2-C4-S5 -90°; C2-C4-S5-C6 -65°; C4-S5-C6-C7 97°; S5-C6-C7-F8 63°, 0.18
4: H10-N1-C2-O3 8°; N1-C2-C4-S5 64°; C2-C4-S5-C6 49°; C4-S5-C6-C7 64°; S5-C6-C7-F8 61°, 0.20
5: H10-N1-C2-O3 -16°; N1-C2-C4-S5 -72°; C2-C4-S5-C6 -58°; C4-S5-C6-C7 114°; S5-C6-C7-F8 59°, 4.10

NC(=O)CSCC=O

1: H9-N1-C2-O3 -176°; N1-C2-C4-S5 -95°; C2-C4-S5-C6 65°; C4-S5-C6-C7 63°; S5-C6-C7-O8 -98°; hydrogen bond N1-H···O8 2.11 Å, 0.00
2: H9-N1-C2-O3 6°; N1-C2-C4-S5 100°; C2-C4-S5-C6 -114°; C4-S5-C6-C7 67°; S5-C6-C7-O8 -100°; hydrogen bond N1-H···O8 2.16 Å, 9.90
3: H9-N1-C2-O3 166°; N1-C2-C4-S5 93°; C2-C4-S5-C6 59°; C4-S5-C6-C7 61°; S5-C6-C7-O8 4°, 11.02
4: H9-N1-C2-O3 -156°; N1-C2-C4-S5 -80°; C2-C4-S5-C6 -54°; C4-S5-C6-C7 84°; S5-C6-C7-O8 12°, 11.15

NC(=O)CSCCCl

1: H9-N1-C2-O3 165°; N1-C2-C4-S5 31°; C2-C4-S5-C6 78°; C4-S5-C6-C7 -70°; S5-C6-C7-Cl8 -62°, 0.00
2: H9-N1-C2-O3 -8°; N1-C2-C4-S5 -53°; C2-C4-S5-C6 -53°; C4-S5-C6-C7 -63°; S5-C6-C7-Cl8 -174°, 0.64
3: H9-N1-C2-O3 -170°; N1-C2-C4-S5 -34°; C2-C4-S5-C6 -80°; C4-S5-C6-C7 70°; S5-C6-C7-Cl8 176°, 1.62
4: H9-N1-C2-O3 164°; N1-C2-C4-S5 57°; C2-C4-S5-C6 54°; C4-S5-C6-C7 53°; S5-C6-C7-Cl8 58°, 2.97